Electron affinities of radicals (calculated, gas phase, 298.15 K, ±0.6 kcal/mol)

radical: anion | electron affinity (kcal/mol)
- CCc1cnc([NH])nc1: CCc1cnc([NH-])nc1 | 53.3
- CCc1cnc([N]C(C)=O)nc1: CCc1cnc([N-]C(C)=O)nc1 | 66.0
- [CH2]C(=O)Nc1ncc(CC)cn1: [CH2-]C(=O)Nc1ncc(CC)cn1 | 43.9
- [CH2]S(=O)(=O)c1cccc(S(=O)(=O)NCC=O)c1: [CH2-]S(=O)(=O)c1cccc(S(=O)(=O)NCC=O)c1 | 66.1
- CS(=O)(=O)c1cccc(S(=O)(=O)[N]CC=O)c1: CS(=O)(=O)c1cccc(S(=O)(=O)[N-]CC=O)c1 | 91.1
- CS(=O)(=O)c1cccc(S(=O)(=O)N[CH]C=O)c1: CS(=O)(=O)c1cccc(S(=O)(=O)N[CH-]C=O)c1 | 61.2
- [CH2]S(=O)(=O)COC(=O)NCC(F)(F)F: [CH2-]S(=O)(=O)COC(=O)NCC(F)(F)F | 59.1
- CS(=O)(=O)[CH]OC(=O)NCC(F)(F)F: CS(=O)(=O)[CH-]OC(=O)NCC(F)(F)F | 52.8
- CS(=O)(=O)COC(=O)[N]CC(F)(F)F: CS(=O)(=O)COC(=O)[N-]CC(F)(F)F | 90.4
- CC(C)(C)C[N]c1cccc(S(C)(=O)=O)c1: CC(C)(C)C[N-]c1cccc(S(C)(=O)=O)c1 | 53.7
- [CH2]S(=O)(=O)c1cccc(NCC(C)(C)C)c1: [CH2-]S(=O)(=O)c1cccc(NCC(C)(C)C)c1 | 52.1
- COC(C[N]C(C)=O)=NCC#N: COC(C[N-]C(C)=O)=NCC#N | 79.1
- [CH2]C(=O)NCC(=NCC#N)OC: [CH2-]C(=O)NCC(=NCC#N)OC | 48.9
- COC(CNC(C)=O)=N[CH]C#N: COC(CNC(C)=O)=N[CH-]C#N | 43.9
- COC(=O)[C]1CCN(C(C)(C)C)C(=O)C1: COC(=O)[C-]1CCN(C(C)(C)C)C(=O)C1 | 41.4
- COC(=O)C1[CH]C(=O)N(C(C)(C)C)CC1: COC(=O)C1[CH-]C(=O)N(C(C)(C)C)CC1 | 39.7
- [NH]c1ccc(CC(=O)NCc2ccncc2)cc1: [NH-]c1ccc(CC(=O)NCc2ccncc2)cc1 | 49.2
- Nc1ccc([CH]C(=O)NCc2ccncc2)cc1: Nc1ccc([CH-]C(=O)NCc2ccncc2)cc1 | 43.8
- Nc1ccc(CC(=O)[N]Cc2ccncc2)cc1: Nc1ccc(CC(=O)[N-]Cc2ccncc2)cc1 | 69.5
- [CH2]C(=O)CNC(=O)C(CC(N)=O)[N+](=O)[O-]: [CH2-]C(=O)CNC(=O)C(CC(N)=O)[N+](=O)[O-] | 70.1
- CC(=O)[CH]NC(=O)C(CC(N)=O)[N+](=O)[O-]: CC(=O)[CH-]NC(=O)C(CC(N)=O)[N+](=O)[O-] | 55.4
- CC(=O)C[N]C(=O)C(CC(N)=O)[N+](=O)[O-]: CC(=O)C[N-]C(=O)C(CC(N)=O)[N+](=O)[O-] | 91.3
- CC(=O)CNC(=O)C([CH]C(N)=O)[N+](=O)[O-]: CC(=O)CNC(=O)C([CH-]C(N)=O)[N+](=O)[O-] | 67.5
- CC(=O)CNC(=O)C(CC([NH])=O)[N+](=O)[O-]: CC(=O)CNC(=O)C(CC([NH-])=O)[N+](=O)[O-] | 88.9
- [CH2]C(=O)Oc1ccc(CO)cn1: [CH2-]C(=O)Oc1ccc(CO)cn1 | 55.6
- CC(=O)Oc1ccc(C[O])cn1: CC(=O)Oc1ccc(C[O-])cn1 | 58.9